Enthalpies of isomers (computed, gas phase, 298.15 K):

C3H7BO2S (±1.4 kJ/mol)

isomer	relative enthalpy (kJ/mol)
C/C(S)=C/B(O)O	0.0
OB(O)C/C=C\S	17.7
CS/C=C\B(O)O	20.2
OB(O)/C=C/CS	22.6
OB(O)[C@@H]1C[C@@H]1S	43.3
CC(=O)OBCS	150.5
COC(=O)CBS	198.7
C[S@@](=O)CBC=O	460.1

C15H18O2 (±1.1 kJ/mol)

isomer	relative enthalpy (kJ/mol)
C=CC[C@@H]1CC[C@@H](c2ccc(OC)cc2)C1=O	0.0
C=CC[C@@H]1CC[C@H](c2ccc(OC)cc2)C1=O	1.6

C3H4BrNO2 (±0.7 kJ/mol)

isomer	relative enthalpy (kJ/mol)
O=[N+]([O-])[C@@H]1C[C@H]1Br	0.0
O=[N+]([O-])[C@@H]1C[C@@H]1Br	13.0

C10H14O3S (±3 kJ/mol)

isomer	relative enthalpy (kJ/mol)
CO[C@@](O)(CSC)Oc1ccccc1	0.0
CO[C@@](O)(C[S@@](C)=O)c1ccccc1	37.7